**Calculated enthalpies of isomers (isolated molecules, 298.15 K)**

**C7H11Cl (±0.18 kcal/mol)**

isomer	enthalpy above the lowest of these (kcal/mol)
C=CC/C=C\CCCl	1.0
C=CC/C=C/CCCl	0.0

**C3H5N5 (±0.4 kcal/mol)**

isomer	enthalpy above the lowest of these (kcal/mol)
NNc1cncnn1	4.3
NNc1cnncn1	0.1
NNc1nccnn1	0.0

**C7H13NO4 (±0.5 kcal/mol)**

isomer	enthalpy above the lowest of these (kcal/mol)
COCN(C)C(=O)COC(C)=O	19.5
CC(=O)NC[C@H](CO)OC(C)=O	0.0

**C14H20F5NO2 (±0.9 kcal/mol)**

isomer	enthalpy above the lowest of these (kcal/mol)
CC(=O)[C@]1(C(F)F)[C@H]2CCC[C@@H]2N[C@@H](OC(F)(F)F)C[C@H]1C	12.6
CN1CC[C@H](C(=O)O)[C@H]2CCC[C@@](C(F)F)(C(F)(F)F)C[C@@H]21	0.0

**C9H10N2O2 (±0.6 kcal/mol)**

isomer	enthalpy above the lowest of these (kcal/mol)
COC[C@](O)(C#N)c1ccncc1	13.1
CC(=O)C[C@](N)(C#N)c1ccco1	9.3
CC(=O)[C@](N)(C#N)Cc1ccco1	8.8
N#C[C@](N)(CO)Oc1ccccc1	3.3
N#C[C@](O)(CO)Cc1ccncc1	0.0

**C9H12FN3O3S (±0.3 kcal/mol)**

isomer	enthalpy above the lowest of these (kcal/mol)
C[C@H](O)[C@@H](F)n1nnc2c1[C@@H](C(=O)O)SCC2	1.5
C[C@H](O)[C@@H](F)n1nnc2c1[C@H](C(=O)O)SCC2	0.9
C[C@H](O)[C@H](F)n1nnc2c1[C@H](C(=O)O)SCC2	0.1
C[C@H](O)[C@H](F)n1nnc2c1[C@@H](C(=O)O)SCC2	0.0

**C19H22OS (±0.9 kcal/mol)**

isomer	enthalpy above the lowest of these (kcal/mol)
C(#C[C@H]1CCC[C@H]2CSCC[C@@H]21)c1cccc2c1CCO2	24.9
c1ccc(CCCc2cccc3c2CSCOCC3)cc1	5.3
c1ccc(Sc2ccc(CC[C@H]3CCCCO3)cc2)cc1	0.0

**C7H9F3O2 (±0.2 kcal/mol)**

isomer	enthalpy above the lowest of these (kcal/mol)
CC(=O)[C@H]1CO[C@@H](C(F)(F)F)C1	1.1
CC(=O)[C@H]1CO[C@H](C(F)(F)F)C1	0.0